Bond strengths, calculated (gas phase, 298.15 K, some bonds left out, ±2 kJ/mol):

O=CC1CCCC(Br)O1

bond: radicals formed; bond dissociation enthalpy (kJ/mol)
C-C: [CH]=O + BrC1CCC[CH]O1; 339
C-Br: O=CC1CCC[CH]O1 + [Br]; 297
C-H: O=[C]C1CCCC(Br)O1 + [H]; 379
C-H: O=CC1[CH]CCC(Br)O1 + [H]; 420
C-H: O=CC1C[CH]CC(Br)O1 + [H]; 418
C-H: O=CC1CCC[C](Br)O1 + [H]; 411

O=CC1CCCC(C(F)(F)F)O1

C-C: [CH]=O + FC(F)(F)C1CCC[CH]O1; 334
C-C: O=CC1CCC[CH]O1 + F[C](F)F; 400
C-F: O=CC1CCCC([C](F)F)O1 + [F]; 533
C-H: O=[C]C1CCCC(C(F)(F)F)O1 + [H]; 377
C-H: O=CC1[CH]CCC(C(F)(F)F)O1 + [H]; 421
C-H: O=CC1C[CH]CC(C(F)(F)F)O1 + [H]; 416
C-H: O=CC1CC[CH]C(C(F)(F)F)O1 + [H]; 424
C-H: O=CC1CCC[C](C(F)(F)F)O1 + [H]; 402

O=CC1CCCC(C2CC2)O1

C-C: [CH]=O + [CH]1CCCC(C2CC2)O1; 335
C-C: O=CC1CCC[CH]O1 + [CH]1CC1; 409
C-H: O=[C]C1CCCC(C2CC2)O1 + [H]; 376
C-H: O=CC1[CH]CCC(C2CC2)O1 + [H]; 421
C-H: O=CC1C[CH]CC(C2CC2)O1 + [H]; 415
C-H: O=CC1CC[CH]C(C2CC2)O1 + [H]; 421
C-H: O=CC1CCC[C](C2CC2)O1 + [H]; 393
C-H: O=CC1CCCC([C]2CC2)O1 + [H]; 452
C-H: O=CC1CCCC(C2[CH]C2)O1 + [H]; 457